Reaction energies, calculated (gas phase, 298.15 K, ±0.7 kcal/mol):

reaction: reaction enthalpy (kcal/mol) | ΔG (kcal/mol)
CC(=O)c1ccc(C(N)=O)cn1 + [H][H] -> CC(O)c1ccc(C(N)=O)cn1: -14.9 | -5.8
CC(=O)c1ccc(C(N)=O)cn1 + CO -> COC(C)(O)c1ccc(C(N)=O)cn1: -9.5 | 4.1
CC(=O)c1ccc(C(N)=O)nc1 + C -> CC + NC(=O)c1ccc(C=O)cn1: 9.3 | 8.5
CC(=O)c1ccc(C(N)=O)nc1 + ClCl -> NC(=O)c1ccc(C(=O)CCl)cn1 + Cl: -23.6 | -22.9
CC(=O)c1ccc(C=O)nc1 + C#N -> CC(O)(C#N)c1ccc(C=O)nc1: -7.4 | 4.0
CC(=O)c1ccc(C=O)nc1 + CN -> CN=C(C)c1ccc(C=O)nc1 + O: -1.2 | 0.1
CC(=O)c1ccc(CO)cn1 + ClCl -> CC(=O)c1ccc(CO)c(Cl)n1 + Cl: -31.5 | -30.7
CC(=O)c1ccc(CO)cn1 + O -> CC(O)(O)c1ccc(CO)cn1: -4.7 | 7.4
CC(=O)c1ccc(CO)nc1 -> CC(=O)c1ccc(C=O)nc1 + [H][H]: 18.4 | 9.8
CC(=O)c1ccc(CO)nc1 + ClCl -> CC(=O)c1ccc(C(O)Cl)nc1 + Cl: -32.9 | -32.0
CC(=O)c1ccc(Cc2ccccc2)nc1 + C#N -> CC(O)(C#N)c1ccc(Cc2ccccc2)nc1: -7.1 | 4.5
CC(=O)c1ccc(Cc2ccccc2)nc1 + [H][H] -> CC(O)c1ccc(Cc2ccccc2)nc1: -12.2 | -3.4
CC(=O)c1ccc(Cl)cn1 + [H][H] -> CC(O)c1ccc(Cl)cn1: -14.0 | -4.9
CC(=O)c1ccc(Cl)cn1 + C#N -> CC(O)(C#N)c1ccc(Cl)cn1: -9.3 | 2.5